**Deprotonation enthalpies (calculated, gas phase, 298.15 K, ±0.5 kcal/mol)**

**CC(=O)CPCC1CO1**

ion formed: atom; deprotonation enthalpy (kcal/mol)
CC(=O)[CH-]PCC1CO1: C; 349.6
[CH2-]C(=O)CPCC1CO1: C; 358.8

**CC(=O)CPCN**

CC(=O)[CH-]PCN: C; 353.1
[CH2-]C(=O)CPCN: C; 358.1
CC(=O)CPC[NH-]: N; 378.3

**CC(=O)NCP**

CC(=O)[N-]CP: N; 354.6
[CH2-]C(=O)NCP: C; 373.0

**CC(=O)NPCC(=O)O**

CC(=O)NPCC(=O)[O-]: O; 331.5
CC(=O)[N-]PCC(=O)O: N; 332.5
CC(=O)NP[CH-]C(=O)O: C; 343.6
[CH2-]C(=O)NPCC(=O)O: C; 348.4